Computed electron affinities of radicals (gas phase, 298.15 K, from a machine-learned potential, ±1.9 kJ/mol)

radical,anion,electron affinity (kJ/mol)
[O]B(O)C=C[N+](=O)[O-],O=[N+]([O-])C=CB([O-])O,373
[O]S(=O)(=O)OC=CF,O=S(=O)([O-])OC=CF,502
[O]S(=O)(=O)OC=CCl,O=S(=O)([O-])OC=CCl,510